Geometry and vibrations (calculated, gas phase, Å, at the energy minimum)

CC(=O)CC(=O)/C=C/C=O, C7H8O3:

18
CC(=O)CC(=O)/C=C/C=O C7H8O3
O -0.0399 2.0515 0.5687
H -0.3772 0.9706 3.3823
H -1.7079 1.7002 2.4539
H -0.4260 -2.0486 -1.5595
H -1.4233 -0.0681 2.4342
H -0.3798 -1.1216 -3.7192
H 0.7336 0.8147 -1.5240
O 0.3048 0.7306 -4.1232
C 0.3208 -0.1081 -1.9109
O -0.2783 -2.1260 0.9715
H 1.7566 0.2925 0.4266
C 0.1962 -1.2055 0.3363
H 1.2965 -0.4737 1.9759
C -0.9572 0.9171 2.4599
C 0.0205 -1.1573 -1.1330
C 0.9325 -0.0750 1.0316
C -0.0311 1.0809 1.2895
C 0.0592 -0.1744 -3.3607

Harmonic vibrations (cm^-1): 35, 64, 76, 126, 139, 146, 168, 227, 290, 388, 422, 496, 527, 541, 605, 684, 800, 843, 883, 916, 1016, 1018, 1025, 1053, 1117, 1152, 1225, 1254, 1277, 1306, 1323, 1402, 1414, 1471, 1480, 1486, 1665, 1726, 1754, 1779, 2943, 3044, 3085, 3114, 3156, 3167, 3169, 3194
Zero-point energy: 3.732 eV
Entropy at 298.15 K (vibrations below 60 cm^-1 counted as 60): 434.9 J/(mol K)
Rotational constants (GHz): 2.040, 0.769, 0.600

O=C(O)[C@@H]1CC[C@@H]2[C@@H]1CCC[C@@H]2C(F)(F)F, C11H15F3O2:

31
O=C(O)[C@@H]1CC[C@@H]2[C@@H]1CCC[C@@H]2C(F)(F)F C11H15F3O2
H -0.2479 -3.1428 -0.3416
F -2.5285 2.8936 -0.7972
H 1.7488 2.8585 0.0750
C 0.9163 2.1638 0.1914
F -2.1008 1.7132 0.9496
C 1.8748 -2.0623 0.4004
C -0.5346 -0.2580 -0.5855
C -1.0286 1.0956 -1.1043
H -2.2891 -1.0393 0.3994
C -1.5171 -1.3857 -0.2869
H -0.3985 0.1751 1.5063
H -1.1678 -3.0030 1.1519
H -1.3863 0.9676 -2.1288
H -0.2048 3.0738 -1.4238
H 3.6924 -2.2247 0.7904
H 0.2752 2.5676 0.9771
C 1.4359 0.7902 0.6127
O 2.0471 -2.3648 -0.7538
H -2.0131 -1.7737 -1.1752
H 1.9736 0.8541 1.5597
H 0.6475 -1.8217 2.0962
F -3.3333 0.9106 -0.6224
C -0.6263 -2.4384 0.3965
C 0.5634 -1.6667 1.0231
C 0.2681 -0.1755 0.7150
H 2.1464 0.4316 -0.1390
H 0.8295 1.7449 -1.9067
O 2.8935 -1.9986 1.2838
C -2.2403 1.6504 -0.3845
H 0.1583 -0.6227 -1.3529
C 0.1460 2.0871 -1.1259

Harmonic vibrations (cm^-1): 41, 59, 66, 95, 118, 149, 181, 224, 272, 286, 304, 331, 345, 388, 399, 458, 491, 525, 539, 580, 612, 620, 636, 678, 746, 767, 806, 809, 841, 872, 883, 898, 922, 961, 982, 1003, 1038, 1065, 1081, 1084, 1095, 1126, 1141, 1155, 1161, 1175, 1195, 1219, 1227, 1234, 1275, 1287, 1301, 1307, 1319, 1327, 1340, 1346, 1348, 1377, 1386, 1391, 1399, 1406, 1435, 1448, 1492, 1492, 1498, 1507, 1512, 1803, 3011, 3018, 3039, 3047, 3054, 3057, 3065, 3077, 3082, 3093, 3104, 3107, 3112, 3132, 3765
Zero-point energy: 6.983 eV
Entropy at 298.15 K (vibrations below 60 cm^-1 counted as 60): 494.1 J/(mol K)
Rotational constants (GHz): 1.037, 0.358, 0.309

CP(C)[C@@H]1CC[C@@H]2O[C@@H](S)O[C@@]21C(=O)O, C9H15O4PS:

30
CP(C)[C@@H]1CC[C@@H]2O[C@@H](S)O[C@@]21C(=O)O C9H15O4PS
H -1.3048 -2.7346 -1.9015
P -1.7071 -0.4541 -1.0465
H 0.7375 3.9833 2.6544
C -0.1372 -0.8075 -0.1309
C -0.3843 -1.4407 1.2503
O -0.0202 1.6762 0.0396
H 1.3819 2.2367 -1.2026
H -2.4631 -2.7160 -0.5538
S 1.0730 3.6150 1.4127
C -0.1308 2.2295 1.3348
C 1.1123 0.3704 1.6375
C -1.0051 0.0476 -2.6691
H -1.2749 -1.0105 1.7117
C -2.1405 -2.1941 -1.4538
H -1.1390 2.5990 1.4938
C 0.7193 0.4512 0.1425
H -2.9756 -2.1927 -2.1538
O 2.1234 1.6549 -1.4273
H -0.2303 -0.6399 -3.0131
C 0.8572 -1.0583 2.0549
O 0.1274 1.2171 2.2361
H -0.5886 1.0515 -2.6008
H 0.7341 -1.1433 3.1327
H 2.1138 0.7473 1.8460
C 1.9472 0.5137 -0.7572
H 1.7128 -1.6610 1.7481
O 2.7130 -0.4070 -0.8354
H 0.4802 -1.4878 -0.7230
H -0.5250 -2.5173 1.1809
H -1.8064 0.0712 -3.4069

Harmonic vibrations (cm^-1): 21, 57, 63, 84, 106, 129, 174, 192, 198, 201, 209, 221, 234, 272, 303, 321, 338, 396, 416, 464, 494, 589, 639, 685, 686, 708, 725, 728, 748, 772, 789, 824, 856, 866, 883, 905, 920, 931, 963, 964, 988, 1038, 1040, 1057, 1087, 1102, 1139, 1142, 1187, 1207, 1238, 1258, 1305, 1315, 1321, 1329, 1331, 1351, 1354, 1366, 1370, 1399, 1467, 1470, 1477, 1480, 1484, 1503, 1835, 2706, 3024, 3027, 3046, 3055, 3065, 3085, 3112, 3114, 3116, 3126, 3128, 3129, 3134, 3699
Zero-point energy: 6.465 eV
Entropy at 298.15 K (vibrations below 60 cm^-1 counted as 60): 532.1 J/(mol K)
Rotational constants (GHz): 0.709, 0.385, 0.366

CP(C)[C@@H]1CC[C@H]2O[C@@H](S)O[C@@]21C(=O)O, C9H15O4PS:

30
CP(C)[C@@H]1CC[C@H]2O[C@@H](S)O[C@@]21C(=O)O C9H15O4PS
H 1.1851 1.7209 -1.6324
C 0.2927 1.2928 1.0871
H 1.4350 -3.3738 -1.2313
H -2.1617 -0.9945 1.7680
H 1.3281 0.9457 0.9660
O -2.7893 -0.3773 1.3577
C 1.6007 -0.8597 -2.8925
H 1.1542 -0.3737 2.9538
H 0.4042 -2.8195 0.0918
C 0.1169 -0.0929 2.7609
C 0.1911 1.6011 -1.2008
P 1.4490 -0.9598 -1.0639
H -0.1771 -2.7259 -1.5864
H 0.6658 -1.1200 -3.3915
O -0.0059 1.2777 2.4754
H -0.8522 -0.3181 -1.5343
C -0.5620 0.1626 0.5739
H 2.3769 -1.5530 -3.2148
C -2.0752 0.4389 0.5743
H 0.8586 3.1867 0.1929
H -0.8933 2.8807 0.2257
S -0.8305 -0.5404 4.2131
H -0.5340 1.9590 -1.9258
H 1.9019 0.1409 -3.1977
C 0.6961 -2.6283 -0.9386
O -0.2854 -0.8334 1.5602
C 0.0865 2.4252 0.1257
C -0.0754 0.0773 -0.8781
O -2.5954 1.2820 -0.1040
H -1.9054 0.1790 3.8658

Harmonic vibrations (cm^-1): 54, 68, 79, 84, 114, 147, 181, 195, 198, 211, 233, 247, 276, 281, 288, 308, 335, 395, 437, 471, 539, 570, 639, 650, 693, 696, 709, 729, 756, 769, 776, 824, 825, 842, 871, 882, 909, 918, 967, 970, 977, 990, 1056, 1079, 1102, 1149, 1164, 1180, 1200, 1216, 1229, 1269, 1296, 1315, 1318, 1323, 1330, 1337, 1358, 1369, 1397, 1467, 1469, 1471, 1477, 1483, 1486, 1519, 1829, 2699, 2982, 3025, 3028, 3058, 3059, 3061, 3099, 3112, 3114, 3130, 3134, 3141, 3163, 3651
Zero-point energy: 6.475 eV
Entropy at 298.15 K (vibrations below 60 cm^-1 counted as 60): 524.7 J/(mol K)
Rotational constants (GHz): 0.746, 0.372, 0.330

CP(C)[C@@H]1CC[C@H]2O[C@@H](S)O[C@]21C(=O)O, C9H15O4PS:

30
CP(C)[C@@H]1CC[C@H]2O[C@@H](S)O[C@]21C(=O)O C9H15O4PS
C -0.9227 -1.7199 -0.8184
H 2.0669 2.4473 2.1000
H -1.6262 -2.4416 -0.3999
P -0.0347 1.8806 1.0419
H -2.3782 0.7139 -0.3590
H 0.7453 -3.4622 0.2520
C -0.2273 0.5542 -0.2338
C 1.0746 -2.6221 -0.3730
C -0.9954 -0.9984 1.6027
H 2.3618 1.6206 0.5550
O -0.2076 -1.0366 2.6844
O 1.0817 -1.4275 0.3897
H -0.8007 -1.0279 3.4479
H 0.6238 0.5985 -0.9231
O 0.1748 -2.3997 -1.4221
C -0.2273 -0.8938 0.2976
H -2.5859 -1.0205 -2.0465
H 2.8466 -1.9003 -1.6584
H 1.8614 0.6952 1.9822
C -1.5291 0.6220 -1.0379
H 0.4495 4.1816 0.4750
C 1.7379 1.6369 1.4501
S 2.7071 -3.0346 -0.9626
O -2.1989 -1.0150 1.6507
H 0.8339 3.1241 -0.8958
C -1.5760 -0.7255 -1.7726
C 0.1165 3.3151 -0.0955
H -0.9720 -0.6877 -2.6789
H -0.8523 3.5545 -0.5304
H -1.5475 1.4689 -1.7213

Harmonic vibrations (cm^-1): 27, 63, 68, 88, 109, 117, 155, 171, 197, 209, 218, 225, 231, 268, 282, 315, 328, 364, 424, 473, 478, 551, 610, 640, 658, 678, 691, 729, 732, 772, 802, 830, 848, 878, 881, 930, 933, 970, 982, 984, 999, 1022, 1062, 1077, 1095, 1109, 1132, 1162, 1191, 1205, 1218, 1270, 1294, 1309, 1318, 1326, 1334, 1345, 1356, 1370, 1397, 1417, 1465, 1468, 1476, 1482, 1489, 1504, 1799, 2707, 2992, 3012, 3024, 3027, 3059, 3064, 3070, 3112, 3114, 3114, 3130, 3131, 3136, 3755
Zero-point energy: 6.450 eV
Entropy at 298.15 K (vibrations below 60 cm^-1 counted as 60): 535.5 J/(mol K)
Rotational constants (GHz): 0.661, 0.369, 0.348

C1CN=NC1, C3H6N2:

11
C1CN=NC1 C3H6N2
H -1.2710 1.5784 -0.5459
H 0.3532 -2.0601 -0.1965
N -1.2226 0.2378 1.0716
H -0.1168 -0.2099 -1.6451
C -0.5231 1.0671 0.0538
N -0.7206 -0.8886 1.1792
C 0.4333 -1.0771 0.2595
H 1.3282 -1.0666 0.8834
H 0.0401 1.8212 0.6056
C 0.3613 0.0924 -0.7158
H 1.3379 0.5054 -0.9497

Harmonic vibrations (cm^-1): 125, 429, 652, 818, 834, 897, 906, 913, 962, 1048, 1050, 1182, 1227, 1235, 1311, 1323, 1330, 1485, 1486, 1514, 1605, 3063, 3064, 3082, 3129, 3131, 3147
Zero-point energy: 2.538 eV
Entropy at 298.15 K (vibrations below 60 cm^-1 counted as 60): 287.9 J/(mol K)
Rotational constants (GHz): 8.078, 7.708, 4.305